One bond to hydrogen stretched or pressed, calculated positions (Å) and forces (eV/Å, ±0.009). Atoms in the order of the SMILES, hydrogens last

molecule,bond,relaxed length (Å),length (Å),"force on H, away from its neighbour (eV/Å)",energy above the relaxed shape (eV)
C=CC[C@@H](Br)CCS,C6–H15,1.094,0.962,6.241,0.359

C=CC[C@@H](Br)CCS

atom x y z Fx Fy Fz
C1 0.707 2.005 -2.704 0.004 -0.007 -0.006
C2 0.056 0.983 -2.154 -0.016 0.008 0.018
C3 -0.442 0.969 -0.744 0.029 0.007 0.015
C4 0.047 -0.216 0.074 -0.046 -0.147 -0.077
Br5 2.002 -0.140 0.243 0.009 0.011 0.009
C6 -0.587 -0.267 1.449 -1.129 -5.076 -2.823
C7 -0.143 -1.421 2.335 -0.044 -0.107 -0.064
S8 -0.412 -3.067 1.619 0.022 -0.003 0.016
H9 1.040 1.973 -3.730 0.005 -0.001 -0.006
H10 0.929 2.898 -2.135 -0.003 -0.002 0.000
H11 -0.144 0.095 -2.745 0.003 0.006 0.003
H12 -0.174 1.899 -0.239 -0.005 0.000 -0.009
H13 -1.536 0.902 -0.748 -0.014 0.003 -0.002
H14 -0.131 -1.148 -0.458 0.016 0.023 -0.018
H15 -0.411 0.561 1.906 1.155 5.362 2.978
H16 -1.668 -0.334 1.293 0.006 -0.085 -0.046
H17 0.905 -1.327 2.604 0.019 0.003 -0.001
H18 -0.722 -1.417 3.256 -0.009 0.002 0.009
H19 0.661 -3.064 0.818 -0.004 0.002 0.003